Bonds broken and formed (calculated, gas phase, 298.15 K, bond dissociation enthalpies in kcal/mol, ±0.5 kcal/mol)

CNc1nonc1C(C)=O + S (hydrogen sulfide) → CNS + CC(=O)c1cnon1: ΔH 20.7 kcal/mol
  broken: N-C in CNc1nonc1C(C)=O 114.7, S-H in S (hydrogen sulfide) 90.9
  formed: N-S in CNS 64.0, C-H in CC(=O)c1cnon1 120.9